**Isomers, calculated (gas phase, 298.15 K)**

**C6H3F3N2O (±0.5 kcal/mol)**

| isomer | relative enthalpy (kcal/mol) |
| --- | --- |
| O=Cc1ccnc(C(F)(F)F)n1 | 0.0 |
| N#Cc1ccc(OC(F)(F)F)[nH]1 | 0.9 |
| O=Cc1cnc(C(F)(F)F)nc1 | 1.6 |
| O=Cc1nccc(C(F)(F)F)n1 | 1.9 |
| O=Cc1ncc(C(F)(F)F)cn1 | 2.2 |
| O=Cc1cnc(C(F)(F)F)cn1 | 4.0 |

**C4H12FNSi (±0.3 kcal/mol)**

| isomer | relative enthalpy (kcal/mol) |
| --- | --- |
| NC[C@H](CF)C[SiH3] | 0.0 |
| CN(C)C[SiH2]CF | 12.8 |
| CN(C)C[C@H](F)[SiH3] | 14.0 |

**C7H9FOS (±0.2 kcal/mol)**

| isomer | relative enthalpy (kcal/mol) |
| --- | --- |
| C=C[C@H](F)S/C=C/C(C)=O | 0.0 |
| C=C[C@H](F)S/C=C\C(C)=O | 0.5 |

**C13H16N2O (±0.7 kcal/mol)**

| isomer | relative enthalpy (kcal/mol) |
| --- | --- |
| CC(C)(C)c1c[nH]c2cc(C(N)=O)ccc12 | 0.0 |
| CC(C)(C)c1ccc2c(C(N)=O)c[nH]c2c1 | 0.5 |
| CC(=O)c1ccc2nc(C(C)(C)C)[nH]c2c1 | 4.9 |
| CC(=O)Nc1ccc2c(C(C)C)c[nH]c2c1 | 5.3 |
| CC(=O)c1nc2ccc(C(C)(C)C)cc2[nH]1 | 6.8 |
| CC(=O)Nc1c[nH]c2cc(C(C)C)ccc12 | 7.0 |

**C10H10N2O (±0.6 kcal/mol)**

| isomer | relative enthalpy (kcal/mol) |
| --- | --- |
| N#CCC(=O)Cc1ccc(N)cc1 | 0.0 |
| O[C@H](c1cc[nH]c1)c1ccccn1 | 5.7 |
| CN(O)c1cccc2ncccc12 | 33.2 |
| N#Cc1ccc(N2CCCO2)cc1 | 44.8 |

**C20H21NOS (±1 kcal/mol)**

| isomer | relative enthalpy (kcal/mol) |
| --- | --- |
| O=C(N[C@H]1CCCCc2c1ccc1c2CCS1)c1ccccc1 | 0.0 |
| C#Cc1ccc(C(=O)N(c2ccccc2)C(C)(C)CSC)cc1 | 55.1 |
| C(=C/[C@H]1OCC[C@@H]2[C@H]3SCCC[C@@]123)/c1cccc2cnccc12 | 56.5 |